Calculated geometry of NC(=O)CO/C=C/Cc1ccccc1, C11H13NO2 (isolated molecules, Å, at the energy minimum)

27
NC(=O)CO/C=C/Cc1ccccc1 C11H13NO2
C -0.952 1.888 0.867
H 4.024 -4.434 1.131
H -0.485 1.227 1.585
C -0.431 -0.846 -0.381
C 2.035 -2.172 -0.336
H -2.765 1.795 -1.985
N 3.231 -3.848 0.950
C -1.438 4.119 0.094
C -2.227 2.206 -1.140
H 1.651 -2.391 -1.334
H -1.356 5.190 0.212
C -1.763 -0.156 -0.371
H -2.298 -0.367 -1.299
O 4.210 -2.927 -0.878
C -0.852 3.265 1.023
H 0.266 -0.559 -1.157
H 2.337 -1.123 -0.303
C -0.107 -1.755 0.540
H -0.314 3.672 1.868
O 1.059 -2.447 0.649
C -2.125 3.586 -0.989
C -1.645 1.343 -0.215
H -0.792 -2.040 1.327
H -2.371 -0.562 0.440
H -2.581 4.241 -1.718
H 2.418 -3.883 1.535
C 3.270 -3.022 -0.115

Rotational constants (GHz): 1.730, 0.230, 0.223